# Conformers, calculated (isolated molecules, atoms numbered as in the SMILES, hydrogens last, from a machine-learned potential, ±0.004 eV)

## C=CC/C=C\N[C@@H](C=C)SC

conformer: shape | relative energy (eV)
1: C1-C2-C3-C4 -125°; C2-C3-C4-C5 64°; C4-C5-N6-C7 150°; C5-N6-C7-C8 171°; N6-C7-C8-C9 -1° | 0.000
2: C1-C2-C3-C4 121°; C2-C3-C4-C5 -69°; C4-C5-N6-C7 165°; C5-N6-C7-C8 173°; N6-C7-C8-C9 141° | 0.001
3: C1-C2-C3-C4 124°; C2-C3-C4-C5 -67°; C4-C5-N6-C7 -147°; C5-N6-C7-C8 175°; N6-C7-C8-C9 18° | 0.019
4: C1-C2-C3-C4 0°; C2-C3-C4-C5 -74°; C4-C5-N6-C7 159°; C5-N6-C7-C8 70°; N6-C7-C8-C9 15° | 0.021
5: C1-C2-C3-C4 118°; C2-C3-C4-C5 120°; C4-C5-N6-C7 -150°; C5-N6-C7-C8 75°; N6-C7-C8-C9 2° | 0.056

## C=CC/C=C/N[C@@H](C=C)c1ccc(C#N)cc1

1: C1-C2-C3-C4 118°; C2-C3-C4-C5 122°; C4-C5-N6-C7 15°; C5-N6-C7-C8 165°; N6-C7-C8-C9 14° | 0.000
2: C1-C2-C3-C4 -10°; C2-C3-C4-C5 112°; C4-C5-N6-C7 -10°; C5-N6-C7-C8 171°; N6-C7-C8-C9 124° | 0.001
3: C1-C2-C3-C4 118°; C2-C3-C4-C5 118°; C4-C5-N6-C7 -17°; C5-N6-C7-C8 83°; N6-C7-C8-C9 6° | 0.005
4: C1-C2-C3-C4 122°; C2-C3-C4-C5 -117°; C4-C5-N6-C7 -10°; C5-N6-C7-C8 173°; N6-C7-C8-C9 122° | 0.015
5: C1-C2-C3-C4 -121°; C2-C3-C4-C5 121°; C4-C5-N6-C7 16°; C5-N6-C7-C8 165°; N6-C7-C8-C9 15° | 0.027

## C=CC/C=C/N[C@@H](C=C)c1cccs1

1: C1-C2-C3-C4 119°; C2-C3-C4-C5 113°; C4-C5-N6-C7 -143°; C5-N6-C7-C8 174°; N6-C7-C8-C9 -119° | 0.000
2: C1-C2-C3-C4 -10°; C2-C3-C4-C5 112°; C4-C5-N6-C7 -10°; C5-N6-C7-C8 169°; N6-C7-C8-C9 120° | 0.004
3: C1-C2-C3-C4 118°; C2-C3-C4-C5 116°; C4-C5-N6-C7 -14°; C5-N6-C7-C8 171°; N6-C7-C8-C9 -9° | 0.015
4: C1-C2-C3-C4 124°; C2-C3-C4-C5 -120°; C4-C5-N6-C7 -11°; C5-N6-C7-C8 170°; N6-C7-C8-C9 120° | 0.021
5: C1-C2-C3-C4 -118°; C2-C3-C4-C5 -115°; C4-C5-N6-C7 5°; C5-N6-C7-C8 71°; N6-C7-C8-C9 7° | 0.024

## C=CC/C=C\N[C@@H](C=C)c1cccs1

1: C1-C2-C3-C4 2°; C2-C3-C4-C5 -75°; C4-C5-N6-C7 151°; C5-N6-C7-C8 162°; N6-C7-C8-C9 -6° | 0.000
2: C1-C2-C3-C4 123°; C2-C3-C4-C5 -65°; C4-C5-N6-C7 159°; C5-N6-C7-C8 171°; N6-C7-C8-C9 130° | 0.007
3: C1-C2-C3-C4 0°; C2-C3-C4-C5 73°; C4-C5-N6-C7 -154°; C5-N6-C7-C8 177°; N6-C7-C8-C9 12° | 0.037
4: C1-C2-C3-C4 10°; C2-C3-C4-C5 -112°; C4-C5-N6-C7 150°; C5-N6-C7-C8 171°; N6-C7-C8-C9 131° | 0.055
5: C1-C2-C3-C4 122°; C2-C3-C4-C5 88°; C4-C5-N6-C7 152°; C5-N6-C7-C8 79°; N6-C7-C8-C9 10° | 0.091

## C=CCN/C=C\B(O)O

1: C1-C2-C3-N4 2°; C2-C3-N4-C5 -81°; C3-N4-C5-C6 161°; C5-C6-B7-O8 -1°; C6-B7-O8-H18 -179°; hydrogen bond N4-H···O8 2.05 Å | 0.000
2: C1-C2-C3-N4 121°; C2-C3-N4-C5 -71°; C3-N4-C5-C6 162°; C5-C6-B7-O8 0°; C6-B7-O8-H18 -179°; hydrogen bond N4-H···O8 2.05 Å | 0.048
3: C1-C2-C3-N4 -2°; C2-C3-N4-C5 81°; C3-N4-C5-C6 -161°; C5-C6-B7-O8 2°; C6-B7-O8-H18 179°; hydrogen bond N4-H···O8 2.07 Å | 0.156
4: C1-C2-C3-N4 122°; C2-C3-N4-C5 85°; C3-N4-C5-C6 -159°; C5-C6-B7-O8 180°; C6-B7-O8-H18 -180°; hydrogen bond N4-H···O9 2.07 Å | 0.190

## C=CCN/C=C/Br

1: C1-C2-C3-N4 121°; C2-C3-N4-C5 180°; C3-N4-C5-C6 -11° | 0.000
2: C1-C2-C3-N4 -11°; C2-C3-N4-C5 179°; C3-N4-C5-C6 -12° | 0.022
3: C1-C2-C3-N4 1°; C2-C3-N4-C5 73°; C3-N4-C5-C6 6° | 0.029
4: C1-C2-C3-N4 -124°; C2-C3-N4-C5 -73°; C3-N4-C5-C6 -12° | 0.035
5: C1-C2-C3-N4 -118°; C2-C3-N4-C5 -169°; C3-N4-C5-C6 -13° | 0.045